## Calculated electron affinities of radicals (gas phase, 298.15 K, ±0.5 kcal/mol)

radical: anion; electron affinity (kcal/mol)
CC(C)(C)CC([NH])Cc1ccccc1: CC(C)(C)CC([NH-])Cc1ccccc1; 28.5
[NH]Cc1cc(CF)n[nH]1: [NH-]Cc1cc(CF)n[nH]1; 36.9
O=C1[CH]CCCC1C(F)(F)F: O=C1[CH-]CCCC1C(F)(F)F; 46.3
CN([CH]C(=O)O)N=O: CN([CH-]C(=O)O)N=O; 50.0
C=CCC[C]([SiH3])C(=O)O: C=CCC[C-]([SiH3])C(=O)O; 53.3
O=C1CCCC[C]1C(F)(F)F: O=C1CCCC[C-]1C(F)(F)F; 55.8
C=Cc1cccc(S(=O)(=O)N[CH]S(C)(=O)=O)c1: C=Cc1cccc(S(=O)(=O)N[CH-]S(C)(=O)=O)c1; 57.4
NC(=O)C1=CC=C[N]1: NC(=O)c1ccc[n-]1; 63.9
O=C([CH]c1ccccc1)C(=O)OC(F)(F)F: O=C([CH-]c1ccccc1)C(=O)OC(F)(F)F; 66.8
[CH2]S(=O)(=O)CNS(=O)(=O)c1cccc(C=C)c1: C=Cc1cccc(S(=O)(=O)NCS([CH2-])(=O)=O)c1; 67.9
O=C([CH]C(F)(F)F)NCBr: O=C([CH-]C(F)(F)F)NCBr; 69.0
[NH]C(=O)c1ccc[nH]1: [NH-]C(=O)c1ccc[nH]1; 69.6
NCC1=CC(CF)=N[N]1: NCc1cc(CF)n[n-]1; 73.7
[C]#CC1CCCCC1[N+](=O)[O-]: [C-]#CC1CCCCC1[N+](=O)[O-]; 77.8
C#CC=CB([O])O: C#CC=CB([O-])O; 77.9
[C]#CC=CB(O)O: [C-]#CC=CB(O)O; 85.1
C=CCCC([SiH3])C([O])=O: C=CCCC([SiH3])C(=O)[O-]; 85.6
C=Cc1cccc(S(=O)(=O)[N]CS(C)(=O)=O)c1: C=Cc1cccc(S(=O)(=O)[N-]CS(C)(=O)=O)c1; 91.2
CN(CC([O])=O)N=O: CN(CC(=O)[O-])N=O; 94.3